Enthalpies of isomers (computed, isolated molecules, 298.15 K, ±1.9 kJ/mol):

C6H13NO3

| isomer | relative enthalpy (kJ/mol) |
| --- | --- |
| CC(C)[C@@H](N)C(=O)OCO | 0 |
| CC(=O)O[C@@H](CN)CCO | 14 |
| CC(=O)[C@@](N)(O)CCCO | 29 |
| CC(C)(C)[C@@H](NO)C(=O)O | 116 |
| COCC(=O)N(C)COC | 140 |

C5H6O4S

| isomer | relative enthalpy (kJ/mol) |
| --- | --- |
| O=C1O[C@@H](C(=O)O)C[C@@H]1S | 0 |
| CSC(=O)CC(=O)C(=O)O | 30 |
| O=C(O)COC(=O)/C=C\S | 40 |

C4H6F3NO

| isomer | relative enthalpy (kJ/mol) |
| --- | --- |
| C/N=C(/C)OC(F)(F)F | 0 |
| N[C@@H](O)/C=C/C(F)(F)F | 17 |
| NC/C=C/OC(F)(F)F | 43 |
| C/C(CC(F)(F)F)=N\O | 87 |